# Proton affinities, calculated (isolated molecules, 298.15 K, machine-learned potential, ±0.02 eV)

## CC(C)(C)NCc1c(Br)nnn1B(O)OC(=O)O

ion formed	atom	proton affinity (eV)
CC(C)(C)[NH2+]Cc1c(Br)nnn1B(O)OC(=O)O	N	9.879
CC(C)(C)NCc1c(Br)[nH+]nn1B(O)OC(=O)O	N	9.493
CC(C)(C)NCc1c(Br)n[nH+]n1B(O)OC(=O)O	N	9.352

## C=CN(C)CCC(=O)O

ion formed	atom	proton affinity (eV)
C=C[NH+](C)CCC(=O)O	N	9.814

## COC(=O)CC(=O)CO

ion formed	atom	proton affinity (eV)
COC(=[OH+])CC(=O)CO	O	8.978
COC(=O)CC(=[OH+])CO	O	8.582